**Computed acidities of NC(=O)NCCO (isolated molecules, 298.15 K, machine-learned potential, ±0.4 kcal/mol)**

ion formed,atom,deprotonation enthalpy (kcal/mol)
NC(=O)[N-]CCO,N,351.9
[NH-]C(=O)NCCO,N,352.1